# Proton affinities (computed, gas phase, 298.15 K, ±0.5 kcal/mol)

## C#Cc1cc(OC)no1

ion formed,atom,proton affinity (kcal/mol)
C#Cc1cc(OC)[nH+]o1,N,208.4
C#Cc1cc([OH+]C)no1,O,172.2

## CS(=O)(=O)CNS(=O)(=O)CCl

ion formed,atom,proton affinity (kcal/mol)
CS(=O)(=[OH+])CNS(=O)(=O)CCl,O,196.6
CS(=O)(=O)CNS(=O)(=[OH+])CCl,O,193.9

## CS(=O)(=O)c1ccnc(Cc2ccccc2)c1

ion formed,atom,proton affinity (kcal/mol)
CS(=O)(=O)c1cc[nH+]c(Cc2ccccc2)c1,N,223.9
CS(=O)(=[OH+])c1ccnc(Cc2ccccc2)c1,O,195.4